Vibrations (calculated, gas phase, harmonic):

C=C[C@@H](Cc1ccccc1)N=O, C10H11NO

Harmonic vibrations (cm^-1): 26, 46, 56, 66, 104, 225, 261, 296, 332, 354, 410, 458, 510, 564, 596, 629, 670, 710, 766, 823, 857, 866, 926, 950, 960, 981, 987, 1005, 1017, 1019, 1050, 1055, 1091, 1134, 1174, 1200, 1232, 1238, 1272, 1313, 1327, 1343, 1349, 1366, 1464, 1489, 1495, 1534, 1588, 1634, 1655, 1694, 3046, 3066, 3100, 3148, 3161, 3168, 3175, 3187, 3197, 3208, 3243
Zero-point energy: 117.0 kcal/mol
Entropy at 298.15 K (vibrations below 60 cm^-1 counted as 60): 447.8 J/(mol K)
Rotational constants (GHz): 1.811, 0.550, 0.487

C=C[C@@H](Cc1cccs1)N=O, C8H9NOS

Harmonic vibrations (cm^-1): 28, 44, 52, 65, 107, 234, 255, 298, 323, 344, 466, 511, 566, 574, 621, 673, 696, 708, 762, 835, 864, 873, 915, 950, 959, 977, 1013, 1049, 1062, 1094, 1116, 1200, 1234, 1271, 1281, 1316, 1342, 1346, 1397, 1464, 1484, 1488, 1583, 1588, 1696, 3044, 3067, 3098, 3148, 3162, 3206, 3224, 3244, 3256
Zero-point energy: 96.0 kcal/mol
Entropy at 298.15 K (vibrations below 60 cm^-1 counted as 60): 443.7 J/(mol K)
Rotational constants (GHz): 1.814, 0.580, 0.536

C=CC[C@@H](CC(=C)C)N=O, C8H13NO

Harmonic vibrations (cm^-1): 18, 49, 60, 74, 83, 161, 190, 207, 314, 358, 392, 401, 428, 442, 527, 576, 672, 720, 826, 847, 900, 920, 941, 944, 993, 1009, 1017, 1034, 1053, 1077, 1085, 1144, 1222, 1260, 1288, 1308, 1326, 1339, 1363, 1377, 1418, 1452, 1459, 1476, 1491, 1494, 1503, 1588, 1695, 1707, 3028, 3033, 3034, 3055, 3087, 3088, 3092, 3129, 3142, 3144, 3150, 3234, 3239
Zero-point energy: 122.5 kcal/mol
Entropy at 298.15 K (vibrations below 60 cm^-1 counted as 60): 454.4 J/(mol K)
Rotational constants (GHz): 1.712, 0.846, 0.671